Geometry, computed (isolated molecules, Å, at the energy minimum)

32
C10H15F3N2O2
H 0.5301 2.3541 2.8467
H -0.6754 -3.0775 -1.3741
F 3.5758 0.0642 -2.1839
C 0.4367 0.1983 2.3115
C 1.9182 0.4869 -0.5639
H -0.5592 -1.9621 -2.7552
H -3.9632 -0.1886 -0.4571
C 0.1366 1.0445 1.1060
C -2.2838 -1.4868 0.0157
C -3.4849 -0.6614 0.3971
O -1.6958 -2.1938 0.8193
H 2.3597 -0.2616 0.0960
H -0.2055 -0.6472 2.5085
N -1.8822 -1.4011 -1.2819
C -0.1311 1.5835 2.4786
F 4.0608 1.4309 -0.5887
H -2.2228 -0.6465 -1.8513
H -1.1571 1.6738 2.8008
F 2.7342 2.0473 -2.1643
N 0.5239 -1.4354 -1.0763
C 1.2728 1.5900 0.2819
C -0.6458 -2.0361 -1.6766
H -3.1680 0.1067 1.1011
H 1.4770 0.0615 2.5736
O 0.3411 0.4028 -2.3804
H 0.7587 -1.7408 -0.1465
C 3.0677 1.0173 -1.3935
H -4.1992 -1.3033 0.9058
H -0.7372 0.7538 0.5367
C 0.8655 -0.1714 -1.4435
H 0.9195 2.3809 -0.3798
H 2.0331 2.0169 0.9379
SMILES: CC(=O)NCNC(=O)[C@H](CC1CC1)C(F)(F)F

22
C6H12N2OS
H 1.1504 -2.6754 0.5505
C -0.0271 0.9757 0.4427
H 1.2307 -1.4372 -1.6490
C 1.0560 -0.9254 -0.7029
H -0.8411 -0.0900 -1.2432
H 0.9177 1.4568 0.7069
N 0.0184 -1.2375 1.5039
C 0.4353 -1.9010 0.2775
H -0.4289 -2.3996 -0.1707
C -0.4037 0.0550 1.5855
H -1.4500 2.0422 -2.5746
H -0.7892 1.7508 0.4132
H -1.2497 -1.6729 2.9180
S 0.8191 1.3336 -2.1819
O -1.0238 0.4628 2.5573
H -0.2417 3.1951 -3.1601
C -0.5106 2.5377 -2.3371
C 0.1326 0.2661 -0.8930
H 2.0205 -0.5753 -0.3282
N -0.4480 -2.1332 2.4940
H -0.6207 3.1340 -1.4349
H 0.2540 -2.1622 3.2261
SMILES: CS[C@H]1CCN(N)C(=O)C1

41
C13H18N4O4S2
H -1.5360 -2.6191 0.9533
H 1.5192 -1.4139 -1.0896
N -1.0110 0.0615 -5.4071
C -0.3022 -0.8237 -2.0187
N -0.7137 3.3558 1.4085
H 0.8517 1.6023 0.4881
C -1.6691 1.1886 -1.5233
S -0.7532 1.8865 2.1289
C 2.2388 -0.7992 2.0135
H 0.6182 -1.8607 3.1044
H -3.7900 1.0554 -1.9685
C 2.7586 -1.9971 1.3959
C 0.7871 1.2417 1.5129
C 0.2211 -1.0454 -3.4049
C -0.4587 -0.4486 -4.5283
H -1.2440 4.0311 1.9409
O -1.8318 1.0833 1.6212
H 3.6535 -3.8599 0.4615
O -0.6733 2.1115 3.5377
C 1.0545 -0.8869 2.9422
N -1.5371 -0.1186 -1.8635
H -0.8944 -0.5006 0.4993
H 3.8009 -0.1776 2.9490
H -3.3563 1.7036 -0.3746
N -0.5343 -2.0875 -2.6832
O -0.7095 1.9037 -1.2598
C 3.2418 -2.9819 0.8944
C 0.7085 -0.7068 -0.9023
C 0.8869 -0.2653 1.5807
H -3.1262 2.6960 -1.8234
H -0.9718 3.2967 0.4271
H -2.3543 -0.6356 -2.1402
H 1.2903 -1.1575 -3.5198
O 3.2125 0.1731 2.2755
C 0.0905 -0.9561 0.4739
H 1.0668 -0.2081 3.7830
H 0.0855 -2.8011 -2.3180
H 1.5603 1.7257 2.1025
S -0.2281 -2.7432 0.7037
H 1.1332 0.2939 -0.9433
C -3.0852 1.6843 -1.4299
SMILES: C#C[C@]1(O)C[C@]1(CS(N)(=O)=O)[C@H](S)C[C@]1(NC(C)=O)N[C@H]1C#N